Computed bond lengths and angles (gas phase, atoms numbered as in the SMILES, hydrogens last):

**CO[C@]1(/C=C\c2ncsn2)CC[C@H](N(C)C)[C@H](C(F)(F)F)S1**

bond: length (Å)
C1-O2: 1.421
O2-C3: 1.402
C3-C4: 1.513
C4=C5: 1.336
C5-C6: 1.474
C6:N7: 1.372
N7:C8: 1.305
C8:S9: 1.704
S9:N10: 1.643
C3-C11: 1.526
C11-C12: 1.523
C12-C13: 1.529
C13-N14: 1.467
N14-C15: 1.453
N14-C16: 1.456
C13-C17: 1.543
C17-C18: 1.525
C18-F19: 1.338
C18-F20: 1.338
C18-F21: 1.337
C17-S22: 1.816
S22-C3: 1.848
N10:C6: 1.319

angle: value (degrees)
C1-O2-C3: 116.9
O2-C3-C4: 113.2
O2-C3-C11: 106.1
O2-C3-S22: 113.5
C4-C3-C11: 110.5
C4-C3-S22: 103.5
C11-C3-S22: 110.2
C3-C4-C5: 126.4
C4-C5-C6: 126.9
C5-C6-N7: 122.0
C5-C6-N10: 119.1
N7-C6-N10: 118.9
C6-N7-C8: 108.2
N7-C8-S9: 112.5

**CO[C@]1(/C=N/O)C[C@H]2CCC[C@@H](S(C)(=O)=O)[C@]2(CO)C1**

bond: length (Å)
C1-O2: 1.417
O2-C3: 1.425
C3-C4: 1.505
C4=N5: 1.272
N5-O6: 1.400
C3-C7: 1.551
C7-C8: 1.525
C8-C9: 1.517
C9-C10: 1.530
C10-C11: 1.532
C11-C12: 1.534
C12-S13: 1.798
S13-C14: 1.764
S13=O15: 1.438
S13=O16: 1.436
C12-C17: 1.537
C17-C18: 1.543
C18-O19: 1.413
C17-C20: 1.532
C20-C3: 1.546
C17-C8: 1.546

angle: value (degrees)
C1-O2-C3: 113.9
O2-C3-C4: 107.8
O2-C3-C7: 106.1
O2-C3-C20: 112.3
C4-C3-C7: 109.9
C4-C3-C20: 114.8
C7-C3-C20: 105.6
C3-C4-N5: 122.1
C4-N5-O6: 111.2
C3-C7-C8: 104.4
C7-C8-C9: 119.7
C7-C8-C17: 104.2
C9-C8-C17: 113.0
C8-C9-C10: 108.3

**CO[C@]1(/C=N/O)C[C@@H]2CCC[C@@H](S(C)(=O)=O)[C@@]2(CO)C1**

bond: length (Å)
C1-O2: 1.421
O2-C3: 1.440
C3-C4: 1.502
C4=N5: 1.271
N5-O6: 1.399
C3-C7: 1.545
C7-C8: 1.526
C8-C9: 1.514
C9-C10: 1.529
C10-C11: 1.527
C11-C12: 1.546
C12-S13: 1.808
S13-C14: 1.772
S13=O15: 1.437
S13=O16: 1.436
C12-C17: 1.550
C17-C18: 1.551
C18-O19: 1.406
C17-C20: 1.539
C20-C3: 1.552
C17-C8: 1.541

angle: value (degrees)
C1-O2-C3: 114.1
O2-C3-C4: 107.5
O2-C3-C7: 113.0
O2-C3-C20: 106.0
C4-C3-C7: 115.0
C4-C3-C20: 109.0
C7-C3-C20: 105.8
C3-C4-N5: 121.7
C4-N5-O6: 110.6
C3-C7-C8: 104.3
C7-C8-C9: 119.1
C7-C8-C17: 105.0
C9-C8-C17: 113.2
C8-C9-C10: 107.6

**CO[C@]1(/C=N\O)C[C@H]2CCC[C@H](S(C)(=O)=O)[C@]2(CO)C1**

bond: length (Å)
C1-O2: 1.418
O2-C3: 1.430
C3-C4: 1.513
C4=N5: 1.274
N5-O6: 1.414
C3-C7: 1.559
C7-C8: 1.522
C8-C9: 1.517
C9-C10: 1.529
C10-C11: 1.527
C11-C12: 1.542
C12-S13: 1.803
S13-C14: 1.770
S13=O15: 1.436
S13=O16: 1.441
C12-C17: 1.542
C17-C18: 1.543
C18-O19: 1.417
C17-C20: 1.538
C20-C3: 1.550
C17-C8: 1.542

angle: value (degrees)
C1-O2-C3: 117.1
O2-C3-C4: 100.1
O2-C3-C7: 113.0
O2-C3-C20: 111.3
C4-C3-C7: 107.9
C4-C3-C20: 119.6
C7-C3-C20: 105.1
C3-C4-N5: 136.9
C4-N5-O6: 115.6
C3-C7-C8: 104.5
C7-C8-C9: 119.2
C7-C8-C17: 103.2
C9-C8-C17: 113.8
C8-C9-C10: 108.1

**CO[C@]1(/C=N\O)C[C@H]2CCC[C@H](S(C)(=O)=O)[C@@]2(CO)C1**

bond: length (Å)
C1-O2: 1.418
O2-C3: 1.428
C3-C4: 1.512
C4=N5: 1.276
N5-O6: 1.409
C3-C7: 1.539
C7-C8: 1.542
C8-C9: 1.524
C9-C10: 1.529
C10-C11: 1.535
C11-C12: 1.533
C12-S13: 1.794
S13-C14: 1.765
S13=O15: 1.445
S13=O16: 1.435
C12-C17: 1.548
C17-C18: 1.539
C18-O19: 1.417
C17-C20: 1.535
C20-C3: 1.535
C17-C8: 1.565

angle: value (degrees)
C1-O2-C3: 115.9
O2-C3-C4: 107.2
O2-C3-C7: 105.4
O2-C3-C20: 113.0
C4-C3-C7: 112.6
C4-C3-C20: 113.9
C7-C3-C20: 104.5
C3-C4-N5: 130.2
C4-N5-O6: 112.5
C3-C7-C8: 107.9
C7-C8-C9: 111.4
C7-C8-C17: 106.2
C9-C8-C17: 112.4
C8-C9-C10: 111.7

**CO[C@]1(/C=N/O)CC[C@H](Br)C[C@]1(OC=O)C(=O)Oc1nccnn1**

bond: length (Å)
C1-O2: 1.416
O2-C3: 1.421
C3-C4: 1.507
C4=N5: 1.272
N5-O6: 1.397
C3-C7: 1.532
C7-C8: 1.526
C8-C9: 1.514
C9-Br10: 1.952
C9-C11: 1.518
C11-C12: 1.535
C12-O13: 1.442
O13-C14: 1.346
C14=O15: 1.195
C12-C16: 1.533
C16=O17: 1.190
C16-O18: 1.372
O18-C19: 1.370
C19:N20: 1.325
N20:C21: 1.324
C21:C22: 1.393
C22:N23: 1.328
N23:N24: 1.330
C12-C3: 1.556
N24:C19: 1.323

angle: value (degrees)
C1-O2-C3: 115.3
O2-C3-C4: 109.4
O2-C3-C7: 111.2
O2-C3-C12: 103.2
C4-C3-C7: 112.4
C4-C3-C12: 111.6
C7-C3-C12: 108.6
C3-C4-N5: 119.4
C4-N5-O6: 110.6
C3-C7-C8: 111.2
C7-C8-C9: 109.6
C8-C9-Br10: 110.2
C8-C9-C11: 112.4
Br10-C9-C11: 108.6